## Computed electron affinities of radicals (isolated molecules, 298.15 K, ±2 kJ/mol)

{"radical": "[O]Nc1[nH]nc2c1CC2", "anion": "[O-]Nc1[nH]nc2c1CC2", "electron_affinity_kj_per_mol": 124.4}
{"radical": "O[N]c1[nH]nc2c1CC2", "anion": "O[N-]c1[nH]nc2c1CC2", "electron_affinity_kj_per_mol": 133.5}
{"radical": "COc1cc(C)c2c(CO)c(C(=O)O[CH]S(C)(=O)=O)ccc2c1", "anion": "COc1cc(C)c2c(CO)c(C(=O)O[CH-]S(C)(=O)=O)ccc2c1", "electron_affinity_kj_per_mol": 234.9}
{"radical": "ONC1=C2CCC2=N[N]1", "anion": "ONc1[n-]nc2c1CC2", "electron_affinity_kj_per_mol": 244.8}
{"radical": "[CH2]S(=O)(=O)COC(=O)c1ccc2cc(OC)cc(C)c2c1CO", "anion": "[CH2-]S(=O)(=O)COC(=O)c1ccc2cc(OC)cc(C)c2c1CO", "electron_affinity_kj_per_mol": 260.4}
{"radical": "CSC1CCC(=O)[C](C(=O)O)C1", "anion": "CSC1CCC(=O)[C-](C(=O)O)C1", "electron_affinity_kj_per_mol": 307.1}
{"radical": "C[Si](C)(C)C1=CN=N[N]1", "anion": "C[Si](C)(C)c1cnn[n-]1", "electron_affinity_kj_per_mol": 346.0}
{"radical": "CSC1CCC(=O)C(C([O])=O)C1", "anion": "CSC1CCC(=O)C(C(=O)[O-])C1", "electron_affinity_kj_per_mol": 385.4}